# Computed bond strengths (gas phase, 298.15 K, some bonds left out, from a machine-learned potential, ±2 kJ/mol)

## Sc1ccc2c(S)c[nH]c2c1

{"bond": "C-S", "radicals_formed": "[SH] + Sc1c[nH]c2c[c]ccc12", "bond_dissociation_enthalpy_kj_per_mol": 366}
{"bond": "C-S", "radicals_formed": "Sc1ccc2[c]c[nH]c2c1 + [SH]", "bond_dissociation_enthalpy_kj_per_mol": 399}
{"bond": "S-H", "radicals_formed": "[S]c1ccc2c(S)c[nH]c2c1 + [H]", "bond_dissociation_enthalpy_kj_per_mol": 326}
{"bond": "C-H", "radicals_formed": "Sc1[c]cc2c(S)c[nH]c2c1 + [H]", "bond_dissociation_enthalpy_kj_per_mol": 473}
{"bond": "C-H", "radicals_formed": "Sc1c[c]c2c(S)c[nH]c2c1 + [H]", "bond_dissociation_enthalpy_kj_per_mol": 477}
{"bond": "S-H", "radicals_formed": "[S]c1c[nH]c2cc(S)ccc12 + [H]", "bond_dissociation_enthalpy_kj_per_mol": 312}
{"bond": "C-H", "radicals_formed": "Sc1ccc2c(S)[c][nH]c2c1 + [H]", "bond_dissociation_enthalpy_kj_per_mol": 494}
{"bond": "N-H", "radicals_formed": "SC1=C[N]c2cc(S)ccc21 + [H]", "bond_dissociation_enthalpy_kj_per_mol": 359}
{"bond": "C-H", "radicals_formed": "Sc1[c]c2[nH]cc(S)c2cc1 + [H]", "bond_dissociation_enthalpy_kj_per_mol": 476}

## Nc1nc([N+](=O)[O-])c[nH]1

{"bond": "C-N", "radicals_formed": "[NH2] + O=[N+]([O-])c1c[nH][c]n1", "bond_dissociation_enthalpy_kj_per_mol": 470}
{"bond": "N-H", "radicals_formed": "[NH]c1nc([N+](=O)[O-])c[nH]1 + [H]", "bond_dissociation_enthalpy_kj_per_mol": 364}
{"bond": "C-H", "radicals_formed": "Nc1nc([N+](=O)[O-])[c][nH]1 + [H]", "bond_dissociation_enthalpy_kj_per_mol": 514}
{"bond": "N-H", "radicals_formed": "NC1=NC([N+](=O)[O-])=C[N]1 + [H]", "bond_dissociation_enthalpy_kj_per_mol": 345}
{"bond": "C-N", "radicals_formed": "Nc1n[c]c[nH]1 + O=[N+][O-]", "bond_dissociation_enthalpy_kj_per_mol": 323}

## C=C=CCBr

{"bond": "C-C", "radicals_formed": "[CH]=C=C + [CH2]Br", "bond_dissociation_enthalpy_kj_per_mol": 331}
{"bond": "C-Br", "radicals_formed": "[CH2]C=C=C + [Br]", "bond_dissociation_enthalpy_kj_per_mol": 242}
{"bond": "C-H", "radicals_formed": "[CH]=C=CCBr + [H]", "bond_dissociation_enthalpy_kj_per_mol": 374}
{"bond": "C-H", "radicals_formed": "C=C=[C]CBr + [H]", "bond_dissociation_enthalpy_kj_per_mol": 377}
{"bond": "C-H", "radicals_formed": "C=C=C[CH]Br + [H]", "bond_dissociation_enthalpy_kj_per_mol": 369}

## C#Cc1cccc(S(=O)(=O)NCOC)c1

{"bond": "C-C", "radicals_formed": "[C]#C + COCNS(=O)(=O)c1c[c]ccc1", "bond_dissociation_enthalpy_kj_per_mol": 587}
{"bond": "C-S", "radicals_formed": "C#Cc1c[c]ccc1 + COCN[S](=O)=O", "bond_dissociation_enthalpy_kj_per_mol": 357}
{"bond": "N-S", "radicals_formed": "C#Cc1cccc([S](=O)=O)c1 + COC[NH]", "bond_dissociation_enthalpy_kj_per_mol": 315}
{"bond": "C-N", "radicals_formed": "C#Cc1cccc(S([NH])(=O)=O)c1 + [CH2]OC", "bond_dissociation_enthalpy_kj_per_mol": 378}
{"bond": "C-O", "radicals_formed": "C#Cc1cccc(S(=O)(=O)N[CH2])c1 + C[O]", "bond_dissociation_enthalpy_kj_per_mol": 355}
{"bond": "C-O", "radicals_formed": "C#Cc1cccc(S(=O)(=O)NC[O])c1 + [CH3]", "bond_dissociation_enthalpy_kj_per_mol": 354}
{"bond": "C-H", "radicals_formed": "[C]#Cc1cccc(S(=O)(=O)NCOC)c1 + [H]", "bond_dissociation_enthalpy_kj_per_mol": 552}
{"bond": "C-H", "radicals_formed": "C#Cc1[c]ccc(S(=O)(=O)NCOC)c1 + [H]", "bond_dissociation_enthalpy_kj_per_mol": 478}
{"bond": "C-H", "radicals_formed": "C#Cc1c[c]cc(S(=O)(=O)NCOC)c1 + [H]", "bond_dissociation_enthalpy_kj_per_mol": 474}
{"bond": "C-H", "radicals_formed": "C#Cc1cc[c]c(S(=O)(=O)NCOC)c1 + [H]", "bond_dissociation_enthalpy_kj_per_mol": 480}
{"bond": "N-H", "radicals_formed": "C#Cc1cccc(S(=O)(=O)[N]COC)c1 + [H]", "bond_dissociation_enthalpy_kj_per_mol": 433}
{"bond": "C-H", "radicals_formed": "C#Cc1cccc(S(=O)(=O)N[CH]OC)c1 + [H]", "bond_dissociation_enthalpy_kj_per_mol": 397}
{"bond": "C-H", "radicals_formed": "C#Cc1cccc(S(=O)(=O)NCO[CH2])c1 + [H]", "bond_dissociation_enthalpy_kj_per_mol": 408}
{"bond": "C-H", "radicals_formed": "C#Cc1[c]c(S(=O)(=O)NCOC)ccc1 + [H]", "bond_dissociation_enthalpy_kj_per_mol": 486}

## C=CCP(C)C

{"bond": "C-C", "radicals_formed": "[CH]=C + [CH2]P(C)C", "bond_dissociation_enthalpy_kj_per_mol": 402}
{"bond": "C-P", "radicals_formed": "[CH2]C=C + C[P]C", "bond_dissociation_enthalpy_kj_per_mol": 248}
{"bond": "C-P", "radicals_formed": "C=CC[P]C + [CH3]", "bond_dissociation_enthalpy_kj_per_mol": 311}
{"bond": "C-H", "radicals_formed": "[CH]=CCP(C)C + [H]", "bond_dissociation_enthalpy_kj_per_mol": 466}
{"bond": "C-H", "radicals_formed": "C=[C]CP(C)C + [H]", "bond_dissociation_enthalpy_kj_per_mol": 450}
{"bond": "C-H", "radicals_formed": "C=C[CH]P(C)C + [H]", "bond_dissociation_enthalpy_kj_per_mol": 355}
{"bond": "C-H", "radicals_formed": "[CH2]P(C)CC=C + [H]", "bond_dissociation_enthalpy_kj_per_mol": 408}

## CC(C=NO)(c1nc(S)n[nH]1)S(N)(=O)=O

{"bond": "C-C", "radicals_formed": "[CH3] + NS(=O)(=O)[C](C=NO)c1nc(S)n[nH]1", "bond_dissociation_enthalpy_kj_per_mol": 298}
{"bond": "C-C", "radicals_formed": "C[C](c1nc(S)n[nH]1)S(N)(=O)=O + [CH]=NO", "bond_dissociation_enthalpy_kj_per_mol": 342}
{"bond": "N-O", "radicals_formed": "CC(C=[N])(c1nc(S)n[nH]1)S(N)(=O)=O + [OH]", "bond_dissociation_enthalpy_kj_per_mol": 255}
{"bond": "C-C", "radicals_formed": "C[C](C=NO)S(N)(=O)=O + Sc1n[c][nH]n1", "bond_dissociation_enthalpy_kj_per_mol": 398}
{"bond": "C-S", "radicals_formed": "CC(C=NO)(c1n[c]n[nH]1)S(N)(=O)=O + [SH]", "bond_dissociation_enthalpy_kj_per_mol": 393}
{"bond": "C-S", "radicals_formed": "C[C](C=NO)c1nc(S)n[nH]1 + N[S](=O)=O", "bond_dissociation_enthalpy_kj_per_mol": 200}
{"bond": "C-H", "radicals_formed": "[CH2]C(C=NO)(c1nc(S)n[nH]1)S(N)(=O)=O + [H]", "bond_dissociation_enthalpy_kj_per_mol": 430}
{"bond": "C-H", "radicals_formed": "CC([C]=NO)(c1nc(S)n[nH]1)S(N)(=O)=O + [H]", "bond_dissociation_enthalpy_kj_per_mol": 444}
{"bond": "O-H", "radicals_formed": "CC(C=N[O])(c1nc(S)n[nH]1)S(N)(=O)=O + [H]", "bond_dissociation_enthalpy_kj_per_mol": 356}
{"bond": "S-H", "radicals_formed": "CC(C=NO)(c1nc([S])n[nH]1)S(N)(=O)=O + [H]", "bond_dissociation_enthalpy_kj_per_mol": 350}
{"bond": "N-H", "radicals_formed": "CC(C=NO)(C1=NC(S)=N[N]1)S(N)(=O)=O + [H]", "bond_dissociation_enthalpy_kj_per_mol": 419}
{"bond": "N-H", "radicals_formed": "CC(C=NO)(c1nc(S)n[nH]1)S([NH])(=O)=O + [H]", "bond_dissociation_enthalpy_kj_per_mol": 448}